Relaxed molecules: computed positions (Å); atoms in the order of the SMILES, hydrogens last

25
C7H12O3S3
C 3.064 -0.634 2.562
C 2.502 -0.911 1.387
C 1.158 -0.393 0.983
S 0.313 -1.640 -0.011
C -1.335 -1.073 0.098
C -2.223 -1.237 -0.878
S -3.902 -0.739 -0.563
C -3.854 0.684 -1.664
O -3.943 -0.202 0.816
S 1.281 1.205 0.127
C 2.366 0.887 -1.228
O -0.016 1.522 -0.398
O 1.927 2.109 1.033
H 4.041 -1.018 2.812
H 2.566 -0.011 3.291
H 3.021 -1.530 0.664
H 0.552 -0.138 1.855
H -1.653 -0.618 1.030
H -2.006 -1.669 -1.846
H -3.684 0.345 -2.684
H -3.054 1.343 -1.328
H -4.823 1.172 -1.587
H 3.349 0.628 -0.845
H 1.944 0.096 -1.841
H 2.409 1.821 -1.784

SMILES: C=C[C@H](S/C=C/[S@](C)=O)S(C)(=O)=O


24
C10H9F3OS
F -3.929 0.529 -0.560
C -3.428 -0.514 0.104
F -4.235 -1.550 -0.137
F -3.457 -0.249 1.394
O -2.152 -0.770 -0.239
C -1.940 -1.067 -1.578
C -0.708 -1.055 -2.073
C 0.503 -0.702 -1.296
C 1.393 0.421 -1.759
C 0.549 0.596 -0.528
C 1.181 0.637 0.806
C 2.448 1.021 1.148
C 2.703 0.925 2.545
C 1.620 0.473 3.239
S 0.294 0.153 2.204
H -2.820 -1.328 -2.145
H -0.604 -1.343 -3.111
H 1.015 -1.529 -0.821
H 2.457 0.296 -1.631
H 1.092 0.964 -2.643
H -0.326 1.220 -0.648
H 3.169 1.369 0.422
H 3.642 1.187 3.009
H 1.529 0.315 4.300

SMILES: FC(F)(F)O/C=C\[C@H]1C[C@@H]1c1cccs1


16
C4H8ClNO2
O -0.972 2.558 -2.488
N -0.050 1.792 -2.391
C 0.355 1.575 -0.964
Cl 2.102 1.876 -0.921
C 0.007 0.152 -0.592
C 0.372 -0.188 0.846
C -0.031 -1.599 1.207
O -1.443 -1.697 1.073
H -0.136 2.317 -0.338
H 0.510 -0.522 -1.288
H -1.068 0.031 -0.733
H 1.447 -0.080 0.993
H -0.125 0.505 1.528
H 0.276 -1.819 2.233
H 0.468 -2.312 0.542
H -1.711 -2.589 1.294

SMILES: O=N[C@H](Cl)CCCO